A distorted molecule: calculated positions (Å) and forces (eV/Å, ±0.009); atoms in the order of the SMILES, hydrogens last

# C=C[C@@H](C#N)OC/C=C/OC(F)(F)F

Energy above the relaxed shape: 7.06 eV

22
positions, forces
C 2.18 -3.13 -1.44 2.07 1.58 1.88
C 2.13 -2.23 -0.44 0.30 -0.43 1.02
C 1.02 -1.35 -0.12 -6.65 4.94 -4.72
C -0.30 -1.65 -1.21 33.37 7.02 27.54
N -1.02 -1.81 -1.85 -30.89 -6.92 -26.85
O 0.34 -1.40 1.03 1.30 -2.73 4.48
C -0.82 -0.73 1.53 -1.57 -0.08 -5.11
C -0.54 0.72 1.38 4.54 1.69 6.55
C -1.07 1.74 0.74 -0.54 -3.98 -0.63
O -0.72 2.98 0.67 2.20 1.91 0.61
C -1.34 3.74 -0.28 -0.42 -1.99 2.01
F -1.00 4.94 -0.01 0.86 1.48 -1.25
F -2.62 3.63 -0.01 -2.04 0.25 -0.78
F -1.11 3.26 -1.49 0.25 1.02 -0.19
H 1.48 -3.29 -2.22 -0.76 -0.14 -0.34
H 3.20 -3.50 -1.48 -0.23 -0.78 -0.61
H 2.94 -2.04 0.31 -0.22 -0.64 -0.99
H 1.07 -0.15 -0.41 1.02 -2.75 0.50
H -1.12 -1.22 2.46 0.67 0.74 -0.01
H -1.69 -0.99 0.75 1.36 0.36 1.45
H 0.38 1.06 2.26 -2.44 -0.92 -2.65
H -1.72 1.30 0.07 -2.19 0.36 -1.91